Electron affinities of radicals (computed, gas phase, 298.15 K, ±0.02 eV)

| radical | anion | electron affinity (eV) |
| --- | --- | --- |
| c1cc2c(cn1)[N]CN2 | c1cc2c(cn1)[N-]CN2 | 1.450 |
| c1cc2c(cn1)NC[N]2 | c1cc2c(cn1)NC[N-]2 | 1.749 |
| CC1CCCCC([O])C1 | CC1CCCCC([O-])C1 | 1.985 |
| FC(F)C1C=CCCC1[S] | FC(F)C1C=CCCC1[S-] | 2.552 |
| C=Cc1ccnc2c([O])onc12 | C=Cc1ccnc2c([O-])onc12 | 2.930 |
| [NH]C(=O)n1cncn1 | [NH-]C(=O)n1cncn1 | 3.737 |